Computed proton affinities (isolated molecules, 298.15 K, from a machine-learned potential, ±0.5 kcal/mol):

**CC(C)c1cn[nH]c1**

ion formed: atom | proton affinity (kcal/mol)
CC(C)c1c[nH][nH+]c1: N | 218.4

**CC(C)c1cncnn1**

CC(C)c1cnc[nH+]n1: N | 214.1
CC(C)c1cncn[nH+]1: N | 213.8
CC(C)c1c[nH+]cnn1: N | 203.7

**CC(C)c1cnn(C)n1**

CC(C)c1cnn(C)[nH+]1: N | 211.4
CC(C)c1c[nH+]n(C)n1: N | 209.9